# Computed enthalpies of isomers of C6H10ClNO2 (isolated molecules, 298.15 K, ±0.8 kJ/mol)

isomer	ΔH relative to the lowest isomer listed (kJ/mol)
NC(=O)CC[C@@H](Cl)[C@@H]1CO1	0
NC(=O)CC[C@@H](Cl)[C@H]1CO1	7